**Enthalpies of isomers (calculated, gas phase, 298.15 K)**

C11H12O2 (±0.6 kcal/mol)

isomer: ΔH relative to the lowest isomer listed (kcal/mol)
Cc1cccc(/C=C/CC(=O)O)c1: 0.0
CCc1cc2ccc(CO)cc2o1: 11.6
CCc1ccc2cc(CO)oc2c1: 13.0
CC(=O)/C=C/c1cccc(CO)c1: 19.0
O=Cc1cccc(/C=C/CCO)c1: 23.7
C(=C(\c1ccco1)C1CC1)/[C@H]1CO1: 80.4

C3H6ClNO (±0.16 kcal/mol)

COC/N=C\Cl: 0.0
COC/N=C/Cl: 1.7

C7H11NO (±0.19 kcal/mol)

NC(=O)C/C=C\C1CC1: 0.0
NC(=O)C/C=C/C1CC1: 0.6